Reaction thermochemistry, calculated (isolated molecules, 298.15 K, from a machine-learned potential, ±0.7 kcal/mol)

reaction: type | ΔH (kcal/mol) | Gibbs energy of reaction (kcal/mol)
O=C(CCl)NC1NC(=O)NC1=O + hydrogen chloride, Cl -> CC(=O)NC1NC(=O)NC1=O + chlorine, ClCl: reverse of the chlorination of a saturated carbon | 25.7 | 24.5
ethane, CC + O=CNC1NC(=O)NC1=O -> CC(=O)NC1NC(=O)NC1=O + methane, C: reverse of the exchange of groups with methane | -9.7 | -9.5
acetic acid, CC(=O)O + NC1NC(=O)NC1=O -> CC(=O)NC1NC(=O)NC1=O + water, O: reverse of the hydrolysis of the C(=O)-N bond | -4.4 | -2.6
CC(=O)NC1(Cl)NC(=O)NC1=O + hydrogen chloride, Cl -> CC(=O)NC1NC(=O)NC1=O + chlorine, ClCl: reverse of the chlorination of a saturated carbon | 28.2 | 27.2